**Reaction thermochemistry, calculated (gas phase, 298.15 K, machine-learned potential, ±0.7 kcal/mol)**

reaction,type,ΔH (kcal/mol),Gibbs energy of reaction (kcal/mol)
CCc1cc2ccc(NC(C)=O)cc2o1 + ClCl (chlorine) → CCc1cc2c(Cl)cc(NC(C)=O)cc2o1 + Cl (hydrogen chloride),chlorination of the aromatic ring,-29.7,-29.1
CCc1cc2ccc(NC(C)=O)cc2o1 + O (water) → CC(=O)O (acetic acid) + CCc1cc2ccc(N)cc2o1,hydrolysis of the C(=O)-N bond,2.0,0.7
CCc1cc2ccc(NC(C)=O)cc2o1 + ClCl (chlorine) → CCc1cc2ccc(NC(C)=O)c(Cl)c2o1 + Cl (hydrogen chloride),chlorination of the aromatic ring,-28.3,-27.4
CCc1cc2ccc(NC(C)=O)cc2o1 + ClCl (chlorine) → CC(=O)Nc1ccc2cc(C(C)Cl)oc2c1 + Cl (hydrogen chloride),chlorination of a saturated carbon,-28.6,-27.7
COC(=O)C(O)C(O)C[Si](C)(C)C → COC(=O)C(O)C=C[Si](C)(C)C + O (water),loss of water,12.9,1.1
COC(=O)C(O)C(O)C[Si](C)(C)C → COC(=O)C(=O)C(O)C[Si](C)(C)C + [H][H] (hydrogen),loss of hydrogen from the alcohol,23.0,13.9
COC(=O)C(O)C(O)C[Si](C)(C)C + C (methane) → COC(=O)C(O)C(C)O + C[Si](C)(C)C,exchange of groups with methane,0.9,-0.4
COC(=O)C(O)C(O)C[Si](C)(C)C → COC(=O)C(O)C(=O)C[Si](C)(C)C + [H][H] (hydrogen),loss of hydrogen from the alcohol,14.4,5.8
ClCC=CC=Cc1ccco1 + [H][H] (hydrogen) → ClCC=CCCc1ccco1,hydrogenation of the C=C bond,-20.4,-12.0
ClCC=CC=Cc1ccco1 + Br (hydrogen bromide) → ClCC(Br)CC=Cc1ccco1,addition of hydrogen bromide to the C=C bond,-12.5,-1.3
ClCC=CC=Cc1ccco1 + [H][H] (hydrogen) → ClCCCC=Cc1ccco1,hydrogenation of the C=C bond,-25.0,-15.9
ClCC=CC=Cc1ccco1 + Cl (hydrogen chloride) → ClCC=CC(Cl)Cc1ccco1,addition of hydrogen chloride to the C=C bond,-6.7,4.0